Geometry (computed, gas phase, Å, at the energy minimum)

25
C12H8F3NO
C -2.598 -0.005 -0.422
C -1.396 2.165 -0.373
C 0.942 -2.224 0.113
O -0.555 2.795 -0.986
H -2.961 2.280 0.962
C -0.188 -0.061 -0.128
C 2.202 -0.183 0.202
H -2.413 3.777 0.306
H 1.141 1.645 -0.042
F 4.387 0.074 -0.615
C -1.403 0.668 -0.296
H -3.597 -1.917 -0.512
C -2.648 -1.414 -0.393
F 4.121 0.128 1.516
H 3.054 -2.163 0.394
C 2.146 -1.595 0.250
F 3.483 1.796 0.312
H -1.522 -3.215 -0.192
H 0.879 -3.303 0.148
C -0.250 -1.479 -0.078
C -1.497 -2.134 -0.220
C 1.076 0.571 0.016
H -3.509 0.555 -0.578
N -2.438 2.774 0.264
C 3.545 0.467 0.352

Structure: NC(=O)c1cccc2ccc(C(F)(F)F)cc12